# Bonds broken and formed (computed, isolated molecules, 298.15 K, bond dissociation enthalpies in kcal/mol, machine-learned potential, ±0.5 kcal/mol)

CN(C)COCCO + hydrogen bromide (Br) → CN(C)COCBr + methanol (CO)
Broken: C-C in CN(C)COCCO 84.8, Br-H in hydrogen bromide (Br) 87.2
Formed: C-Br in CN(C)COCBr 69.4, C-H in methanol (CO) 96.0
ΔH = 172.0 - 165.4 = 6.6 kcal/mol

O=C(CS)OCC1CC1 + chlorine (ClCl) → O=C(OCC1CC1)C(S)Cl + hydrogen chloride (Cl)
Broken: C-H in O=C(CS)OCC1CC1 84.1, Cl-Cl in chlorine (ClCl) 57.8
Formed: C-Cl in O=C(OCC1CC1)C(S)Cl 64.4, H-Cl in hydrogen chloride (Cl) 103.0
ΔH = 141.9 - 167.4 = -25.5 kcal/mol